Calculated electron affinities of radicals (gas phase, 298.15 K, from a machine-learned potential, ±0.5 kcal/mol)

radical	anion	electron affinity (kcal/mol)
[C]#Cc1cccc(OCN)c1	[C-]#Cc1cccc(OCN)c1	74.7